# Conformers, calculated (isolated molecules, atoms numbered as in the SMILES, hydrogens last, ±0.1 kcal/mol)

## CP(C)[C@@H]1[C@@H](C(C)(C)C)CCN[C@]2(CN)C[C@@H]12

conformer	shape	relative energy (kcal/mol)
1	C1-P2-C4-C5 168°; C4-C5-C6-C7 160°; N12-C13-C14-N15 -60°; C13-C14-N15-H42 177°	0.00
2	C1-P2-C4-C5 -178°; C4-C5-C6-C7 67°; N12-C13-C14-N15 -61°; C13-C14-N15-H42 -64°	0.35
3	C1-P2-C4-C5 78°; C4-C5-C6-C7 -56°; N12-C13-C14-N15 -70°; C13-C14-N15-H42 54°	2.27
4	C1-P2-C4-C5 -180°; C4-C5-C6-C7 -57°; N12-C13-C14-N15 178°; C13-C14-N15-H42 77°	2.41
5	C1-P2-C4-C5 -177°; C4-C5-C6-C7 66°; N12-C13-C14-N15 -83°; C13-C14-N15-H42 167°	3.30

## CC(=O)OCC(=O)N(C)CCc1ccccc1

conformer	shape	relative energy (kcal/mol)
1	C1-C2-O4-C5 -172°; C2-O4-C5-C6 68°; O4-C5-C6-O7 20°; C5-C6-N8-C9 -175°; C6-N8-C10-C11 81°	0.00
2	C1-C2-O4-C5 -170°; C2-O4-C5-C6 76°; O4-C5-C6-O7 -2°; C5-C6-N8-C9 -6°; C6-N8-C10-C11 70°	0.23
3	C1-C2-O4-C5 169°; C2-O4-C5-C6 -72°; O4-C5-C6-O7 -1°; C5-C6-N8-C9 -2°; C6-N8-C10-C11 122°	0.98
4	C1-C2-O4-C5 171°; C2-O4-C5-C6 -72°; O4-C5-C6-O7 -6°; C5-C6-N8-C9 -12°; C6-N8-C10-C11 82°	1.22
5	C1-C2-O4-C5 170°; C2-O4-C5-C6 -73°; O4-C5-C6-O7 -3°; C5-C6-N8-C9 -12°; C6-N8-C10-C11 81°	1.23

## FC(F)(F)[C@@H]1CCN=N1

conformer	shape	relative energy (kcal/mol)
1	F1-C2-C5-C6 -60°	0.00
2	F1-C2-C5-C6 -65°	0.07

## CS[C@@H]1CCC[C@@]1(C)/C=N/O

conformer	shape	relative energy (kcal/mol)
1	C1-S2-C3-C4 -72°; C6-C7-C9-N10 -6°; C9-N10-O11-H26 180°	0.00
2	C1-S2-C3-C4 -71°; C6-C7-C9-N10 -1°; C9-N10-O11-H26 180°	0.01
3	C1-S2-C3-C4 -150°; C6-C7-C9-N10 12°; C9-N10-O11-H26 179°	0.15
4	C1-S2-C3-C4 -167°; C6-C7-C9-N10 109°; C9-N10-O11-H26 180°	0.43

## CS[C@@H]1CCC[C@]1(C)/C=N/O

conformer	shape	relative energy (kcal/mol)
1	C1-S2-C3-C4 -67°; C6-C7-C9-N10 0°; C9-N10-O11-H26 -180°	0.00
2	C1-S2-C3-C4 -167°; C6-C7-C9-N10 126°; C9-N10-O11-H26 179°	0.07
3	C1-S2-C3-C4 37°; C6-C7-C9-N10 -9°; C9-N10-O11-H26 -178°	0.09
4	C1-S2-C3-C4 -159°; C6-C7-C9-N10 132°; C9-N10-O11-H26 179°	0.35
5	C1-S2-C3-C4 -178°; C6-C7-C9-N10 124°; C9-N10-O11-H26 179°	1.11

## CN([C@@H](NO)S(N)(=O)=O)[C@@H](O)c1nn[nH]n1

conformer	shape	relative energy (kcal/mol)
1	C1-N2-C3-N4 150°; N2-C3-N4-O5 -71°; C3-N4-O5-H22 100°; N2-C3-S6-N7 48°; C3-S6-N7-H23 -93°; hydrogen bond O5-H···N13 2.09 Å; hydrogen bond O11-H···O8 2.02 Å	0.00
2	C1-N2-C3-N4 159°; N2-C3-N4-O5 -70°; C3-N4-O5-H22 99°; N2-C3-S6-N7 -60°; C3-S6-N7-H23 154°; hydrogen bond N4-H···O8 2.30 Å; hydrogen bond O5-H···N13 2.02 Å	1.51
3	C1-N2-C3-N4 137°; N2-C3-N4-O5 -153°; C3-N4-O5-H22 -96°; N2-C3-S6-N7 62°; C3-S6-N7-H23 -94°; hydrogen bond N7-H···N13 2.19 Å; hydrogen bond O11-H···N16 2.29 Å	2.09
4	C1-N2-C3-N4 -63°; N2-C3-N4-O5 -166°; C3-N4-O5-H22 126°; N2-C3-S6-N7 144°; C3-S6-N7-H23 61°; hydrogen bond N4-H···O8 2.27 Å	3.58
5	C1-N2-C3-N4 -67°; N2-C3-N4-O5 -146°; C3-N4-O5-H22 91°; N2-C3-S6-N7 41°; C3-S6-N7-H23 -56°	4.31